Bond lengths and angles of C[C@H](c1nnns1)[C@@H]1CCc2ccsc2[C@@]1(C)F, calculated (gas phase, atoms numbered as in the SMILES, hydrogens last)

bond: length (Å)
C1-C2: 1.530
C2-C3: 1.501
C3:N4: 1.312
N4:N5: 1.356
N5:N6: 1.278
N6:S7: 1.679
C2-C8: 1.549
C8-C9: 1.528
C9-C10: 1.525
C10-C11: 1.500
C11:C12: 1.425
C12:C13: 1.364
C13:S14: 1.712
S14:C15: 1.721
C15-C16: 1.498
C16-C17: 1.517
C16-F18: 1.411
S7:C3: 1.697
C16-C8: 1.534
C15:C11: 1.369

angle: value (degrees)
C1-C2-C3: 109.0
C1-C2-C8: 115.1
C3-C2-C8: 108.5
C2-C3-N4: 123.5
C2-C3-S7: 125.5
N4-C3-S7: 111.0
C3-N4-N5: 111.7
N4-N5-N6: 116.0
N5-N6-S7: 110.6
N6-S7-C3: 90.7
C2-C8-C9: 113.9
C2-C8-C16: 112.6
C9-C8-C16: 111.4
C8-C9-C10: 110.6